Distorted molecules: computed positions (Å) and forces (eV/Å, ±0.009); atoms in the order of the SMILES, hydrogens last

**[N-]=[N+]=NC(=O)CC(=O)CC(N)=O**

Energy above the relaxed shape: 10.117 eV

18
positions, forces
N 4.007 -2.061 0.369 15.479 3.701 7.160
N 3.112 -2.274 -0.054 -11.417 -4.106 -5.848
N 1.623 -1.911 -0.482 8.984 -9.572 -23.123
C 1.126 -1.546 0.377 -16.866 11.622 24.835
O 0.977 -1.096 1.582 1.739 -1.684 -2.691
C -0.577 -1.556 -0.285 0.409 2.909 1.340
C -1.567 -0.503 0.299 3.739 0.102 0.537
O -2.609 -0.876 0.691 -2.803 -1.001 0.462
C -1.198 0.929 0.545 2.337 1.340 4.571
C -0.306 1.690 -0.326 7.154 -8.782 -5.835
N -0.647 2.806 -0.794 5.753 3.097 -6.553
O 0.789 0.956 -1.056 -5.257 3.638 4.193
H -1.062 -2.455 -0.124 -0.142 -2.161 0.515
H -0.596 -1.260 -1.263 0.700 0.151 -2.898
H -0.389 0.901 1.588 -2.256 -0.554 -2.659
H -2.057 1.511 0.972 0.483 -0.595 -0.763
H 0.063 3.456 -1.456 -2.718 -2.660 2.738
H -1.229 3.116 -0.190 -5.318 4.555 4.017

**C[S@@](=O)/C=C/[C@@H]1C[C@@H]1C(=O)O**

Energy above the relaxed shape: 3.130 eV

21
positions, forces
C -2.403 2.251 1.419 -0.966 3.284 -2.346
S -1.972 0.667 2.018 -1.185 -0.083 0.425
O -3.308 0.107 2.368 0.382 -0.254 0.314
C -1.568 0.022 0.460 5.520 -1.676 1.404
C -0.279 -0.524 0.360 -4.591 0.344 -4.824
C 0.255 -1.199 -0.967 -2.285 2.797 4.577
C 1.151 -2.270 -0.774 0.257 1.842 -4.317
C 1.626 -0.870 -1.412 -1.308 -2.497 -0.006
C 2.495 -0.074 -0.584 -2.310 1.955 -20.053
O 2.728 -0.050 0.438 3.684 -0.596 20.690
O 3.136 0.844 -1.458 1.057 0.576 0.465
H -1.579 2.877 0.966 -0.301 -1.162 0.342
H -2.786 2.964 2.181 -0.031 -1.067 -0.002
H -3.217 2.186 0.571 1.429 -0.230 1.767
H -2.289 -0.050 -0.256 -1.922 -0.079 -1.881
H 0.346 -0.434 1.134 2.348 0.198 2.854
H -0.505 -1.262 -1.667 -1.103 -0.141 -1.446
H 1.163 -3.009 -1.484 -0.035 -1.787 -1.406
H 1.603 -2.465 0.062 2.024 -0.948 4.823
H 1.686 -0.891 -2.472 0.661 0.341 -0.441
H 3.824 1.318 -0.900 -1.320 -0.816 -0.944